**Conformers, computed (gas phase, atoms numbered as in the SMILES, hydrogens last, ±0.1 kcal/mol)**

O[C@@H]1CC[C@H](Cc2ccccc2)[C@H](O)C1:

conformer: shape, energy above the lowest (kcal/mol)
1: H16-O1-C2-C3 -55°; C4-C5-C6-C7 175°; C5-C6-C7-C8 94°; C5-C13-O14-H31 -88°; O1 on C2 axial; C6 on C5 equatorial; O14 on C13 axial; hydrogen bond O14-H···O1 1.96 Å, 0.00
2: H16-O1-C2-C3 -171°; C4-C5-C6-C7 174°; C5-C6-C7-C8 95°; C5-C13-O14-H31 -80°; O1 on C2 axial; C6 on C5 equatorial; O14 on C13 axial; hydrogen bond O14-H···O1 2.00 Å, 0.24
3: H16-O1-C2-C3 78°; C4-C5-C6-C7 177°; C5-C6-C7-C8 -75°; C5-C13-O14-H31 170°; O1 on C2 axial; C6 on C5 equatorial; O14 on C13 axial; hydrogen bond O1-H···O14 2.02 Å, 0.53
4: H16-O1-C2-C3 -171°; C4-C5-C6-C7 65°; C5-C6-C7-C8 77°; C5-C13-O14-H31 -80°; O1 on C2 axial; C6 on C5 equatorial; O14 on C13 axial; hydrogen bond O14-H···O1 2.00 Å, 0.99
5: H16-O1-C2-C3 77°; C4-C5-C6-C7 66°; C5-C6-C7-C8 76°; C5-C13-O14-H31 171°; O1 on C2 axial; C6 on C5 equatorial; O14 on C13 axial; hydrogen bond O1-H···O14 2.02 Å, 1.36

Br[C@@H]1CCC[C@@H]1Cc1ccccc1:

1: C5-C6-C7-C8 176°; C6-C7-C8-C9 102°, 0.00
2: C5-C6-C7-C8 63°; C6-C7-C8-C9 78°, 0.90
3: C5-C6-C7-C8 65°; C6-C7-C8-C9 73°, 2.20
4: C5-C6-C7-C8 -52°; C6-C7-C8-C9 84°, 3.66

Br[C@@H]1CCC[C@H]1Cc1ccccc1:

1: C5-C6-C7-C8 59°; C6-C7-C8-C9 -92°, 0.00
2: C5-C6-C7-C8 61°; C6-C7-C8-C9 87°, 0.00
3: C5-C6-C7-C8 -64°; C6-C7-C8-C9 103°, 0.35
4: C5-C6-C7-C8 -66°; C6-C7-C8-C9 99°, 0.37
5: C5-C6-C7-C8 174°; C6-C7-C8-C9 72°, 0.79